Distorted molecules, computed positions (Å) and forces (eV/Å, ±0.009). Atoms in the order of the SMILES, hydrogens last

# C#CC1=CCC[C@@H]1C(=C)C

Energy above the relaxed shape: 0.368 eV

atom x y z Fx Fy Fz
C1 2.474 1.394 -2.012 0.015 0.031 -0.019
C2 1.892 0.617 -1.293 -0.001 -0.008 -0.003
C3 1.186 -0.248 -0.413 -0.016 -0.025 0.018
C4 1.133 -1.586 -0.488 0.029 0.028 -0.006
C5 0.250 -2.176 0.571 -0.018 -0.028 0.008
C6 -0.014 -0.988 1.514 0.014 0.018 -0.010
C7 0.322 0.296 0.714 -0.002 -0.003 -0.006
C8 -0.894 1.023 0.191 0.040 0.128 -0.030
C9 -1.127 2.294 0.526 0.017 0.002 0.008
C10 -1.816 0.257 -0.710 2.042 4.946 -2.783
H11 2.990 2.068 -2.651 -0.013 -0.019 0.013
H12 1.639 -2.170 -1.243 0.001 0.001 0.002
H13 0.721 -3.014 1.085 -0.005 0.011 -0.008
H14 -0.671 -2.560 0.124 -0.004 -0.003 -0.004
H15 -1.031 -0.969 1.899 -0.009 -0.006 0.003
H16 0.659 -1.050 2.368 -0.002 0.000 0.003
H17 0.895 0.997 1.322 -0.007 0.000 0.003
H18 -0.449 2.839 1.169 0.005 -0.001 0.013
H19 -2.000 2.818 0.162 0.004 -0.001 -0.005
H20 -2.669 0.867 -1.001 0.059 0.071 -0.046
H21 -1.295 -0.065 -1.613 0.025 0.100 -0.041
H22 -2.145 -0.533 -0.276 -2.174 -5.241 2.895

# C#CCCOC(=O)OCBr

Energy above the relaxed shape: 0.573 eV

atom x y z Fx Fy Fz
C1 1.620 -0.160 -3.870 0.000 -0.042 -0.038
C2 0.912 0.003 -2.909 -0.299 0.837 1.212
C3 0.108 0.264 -1.658 -2.792 -7.625 -5.182
C4 0.201 -1.063 -0.826 0.292 1.349 0.274
O5 -0.703 -0.968 0.289 -0.021 -0.141 0.146
C6 -0.284 -0.188 1.276 -0.064 -0.081 -0.028
O7 0.745 0.423 1.327 0.064 0.038 -0.003
O8 -1.230 -0.212 2.235 -0.026 0.007 0.039
C9 -0.988 0.646 3.315 0.027 0.000 -0.015
Br10 -1.581 2.454 2.928 0.004 -0.004 0.001
H11 2.240 -0.287 -4.721 -0.028 -0.060 -0.027
H12 -0.971 0.278 -2.022 1.190 0.521 0.676
H13 0.372 1.047 -1.172 1.756 5.028 3.156
H14 1.219 -1.169 -0.461 0.001 -0.123 0.066
H15 -0.101 -1.964 -1.349 -0.074 0.294 -0.278
H16 -1.589 0.291 4.139 -0.008 -0.003 0.004
H17 0.069 0.712 3.545 -0.022 0.004 -0.002

# CSC(=C=O)CC(C)=O

Energy above the relaxed shape: 0.591 eV

atom x y z Fx Fy Fz
C1 -1.372 -0.874 2.169 0.014 0.004 0.004
S2 -1.884 0.573 1.211 0.003 -0.001 0.009
C3 -0.371 1.210 0.584 -0.002 -0.073 -0.041
C4 0.204 2.080 1.393 0.020 -0.001 0.006
O5 0.689 2.844 2.121 -0.006 0.002 -0.001
C6 0.169 0.884 -0.774 0.074 -0.081 -0.338
C7 0.762 -0.512 -0.912 0.778 -1.270 -0.559
C8 1.119 -1.059 -2.323 -5.346 8.415 -0.512
O9 0.991 -1.217 0.042 -0.133 0.155 0.395
H10 -0.847 -1.588 1.545 -0.001 -0.001 -0.008
H11 -2.292 -1.309 2.555 -0.013 -0.005 0.001
H12 -0.742 -0.570 3.000 0.000 0.002 -0.003
H13 -0.620 0.996 -1.522 -0.014 0.015 -0.011
H14 0.955 1.590 -1.060 -0.013 -0.005 0.003
H15 1.638 -1.860 -2.318 3.445 -5.325 0.103
H16 0.104 -1.132 -2.839 1.284 -0.431 0.470
H17 1.569 -0.166 -2.874 -0.090 -1.402 0.484